# Calculated isomers (isolated molecules, 298.15 K, ±0.9 kJ/mol)

## C5H7FN2O

isomer: enthalpy above the lowest of these (kJ/mol)
N#C[C@@](N)(CF)[C@H]1CO1: 1
N#C[C@@](N)(CF)[C@@H]1CO1: 0

## C7H11NOS

C=C(C)/C=C/C=N\[S@@](C)=O: 18
C=C(C)/C=C/C=N/[S@@](C)=O: 0
C=C(C)/C=C\C=N/[S@@](C)=O: 42
C=C(C)/C=C\C=N\[S@@](C)=O: 18

## C15H17NOS

CO/C(Cc1cccs1)=N\CCc1ccccc1: 18
CO/C(Cc1cccs1)=N/CCc1ccccc1: 0

## C11H18O2

C=C[C@@H](OC/C=C\COC)C1CC1: 6
C=C[C@@H](OC/C=C/COC)C1CC1: 0

## C6H7N3OS2

O=C[C@@H]1SC[C@@H]1Sc1cnn[nH]1: 0
O=C[C@@H]1SC[C@H]1Sc1cnn[nH]1: 0

## C7H14O3

CO[C@@H]1CCC[C@@H](OO)C1: 2
CO[C@@H]1CCC[C@H](OO)C1: 0

## C14H19BrN2OS2

O=C(Nc1cscc1Br)[C@@H]1SCN[C@@H]2CCCCC[C@@H]21: 19
O=C(Nc1cscc1Br)[C@@H]1SCN[C@H]2CCCCC[C@H]21: 0
O=C(Nc1cscc1Br)[C@@H]1SCN[C@@H]2CCCCC[C@H]21: 17
O=C(Nc1cscc1Br)[C@@H]1SCN[C@H]2CCCCC[C@@H]21: 3

## C10H9F3O2

O/C(=C\c1ccccc1)COC(F)(F)F: 0
O/C(=C/c1ccccc1)COC(F)(F)F: 7